**Calculated tautomers (gas phase, 298.15 K, ±0.02 eV)**

| tautomer A | tautomer B | ΔH (A to B) (eV) | ΔG (A to B) (eV) | B at equilibrium (%) |
| --- | --- | --- | --- | --- |
| C#CC=C(O)OC=C(O)OC | C#CCC(=O)OCC(=O)OC | -1.981 | -1.965 | >99 |
| C#CC=C(O)OCC(=O)OC | C#CCC(=O)OCC(=O)OC | -0.801 | -0.814 | >99 |
| C#CCC(=O)OC=C(O)OC | C#CCC(=O)OCC(=O)OC | -1.179 | -1.184 | >99 |
| C#CC=C(O)OCC(C)(C)C | C#CCC(=O)OCC(C)(C)C | -0.709 | -0.720 | >99 |
| C#CC=C(O)OCCC=C | C#CCC(=O)OCCC=C | -0.782 | -0.781 | >99 |